**Calculated conformers (gas phase, atoms numbered as in the SMILES, hydrogens last, ±0.4 kJ/mol)**

CCCNC(=O)[C@H](N)C(C)C

conformer,shape,ΔE (kJ/mol)
1,C1-C2-C3-N4 62°; C2-C3-N4-C5 -107°; C3-N4-C5-O6 0°; N4-C5-C7-N8 -13°; C5-C7-N8-H21 -86°; hydrogen bond N4-H···N8 2.12 Å,0.00
2,C1-C2-C3-N4 179°; C2-C3-N4-C5 -79°; C3-N4-C5-O6 -5°; N4-C5-C7-N8 12°; C5-C7-N8-H21 77°,1.25
3,C1-C2-C3-N4 67°; C2-C3-N4-C5 -99°; C3-N4-C5-O6 2°; N4-C5-C7-N8 24°; C5-C7-N8-H21 75°,3.67
4,C1-C2-C3-N4 -61°; C2-C3-N4-C5 -79°; C3-N4-C5-O6 -3°; N4-C5-C7-N8 34°; C5-C7-N8-H21 67°,4.23
5,C1-C2-C3-N4 64°; C2-C3-N4-C5 176°; C3-N4-C5-O6 -5°; N4-C5-C7-N8 12°; C5-C7-N8-H21 -165°,5.94

CCCNC(=O)[C@H](N)C(N)=O

conformer,shape,ΔE (kJ/mol)
1,C1-C2-C3-N4 63°; C2-C3-N4-C5 -103°; C3-N4-C5-O6 -4°; N4-C5-C7-N8 5°; C5-C7-N8-H21 -130°; hydrogen bond N4-H···N8 2.10 Å; hydrogen bond N8-H···O11 2.06 Å; hydrogen bond N10-H···O6 1.99 Å,0.00
2,C1-C2-C3-N4 -63°; C2-C3-N4-C5 -86°; C3-N4-C5-O6 -2°; N4-C5-C7-N8 4°; C5-C7-N8-H21 -132°; hydrogen bond N4-H···N8 2.11 Å; hydrogen bond N8-H···O11 2.06 Å; hydrogen bond N10-H···O6 1.99 Å,0.57
3,C1-C2-C3-N4 179°; C2-C3-N4-C5 -88°; C3-N4-C5-O6 -3°; N4-C5-C7-N8 3°; C5-C7-N8-H21 111°; hydrogen bond N4-H···N8 2.11 Å; hydrogen bond N8-H···O11 2.06 Å; hydrogen bond N10-H···O6 1.99 Å,0.73
4,C1-C2-C3-N4 -179°; C2-C3-N4-C5 84°; C3-N4-C5-O6 1°; N4-C5-C7-N8 6°; C5-C7-N8-H21 114°; hydrogen bond N4-H···N8 2.11 Å; hydrogen bond N8-H···O11 2.06 Å; hydrogen bond N10-H···O6 2.00 Å,0.92
5,C1-C2-C3-N4 63°; C2-C3-N4-C5 85°; C3-N4-C5-O6 2°; N4-C5-C7-N8 6°; C5-C7-N8-H21 113°; hydrogen bond N4-H···N8 2.11 Å; hydrogen bond N8-H···O11 2.06 Å; hydrogen bond N10-H···O6 2.00 Å,1.00

CCCNC(=O)[C@H](N)CC#N

conformer,shape,ΔE (kJ/mol)
1,C1-C2-C3-N4 63°; C2-C3-N4-C5 -104°; C3-N4-C5-O6 -3°; N4-C5-C7-N8 -16°; C5-C7-N8-H21 160°; hydrogen bond N4-H···N8 2.15 Å,0.00
2,C1-C2-C3-N4 -179°; C2-C3-N4-C5 82°; C3-N4-C5-O6 4°; N4-C5-C7-N8 -18°; C5-C7-N8-H21 165°,0.44
3,C1-C2-C3-N4 -63°; C2-C3-N4-C5 -82°; C3-N4-C5-O6 -2°; N4-C5-C7-N8 -17°; C5-C7-N8-H21 160°,0.83
4,C1-C2-C3-N4 63°; C2-C3-N4-C5 -101°; C3-N4-C5-O6 -2°; N4-C5-C7-N8 13°; C5-C7-N8-H21 78°,3.12
5,C1-C2-C3-N4 -180°; C2-C3-N4-C5 -82°; C3-N4-C5-O6 -8°; N4-C5-C7-N8 16°; C5-C7-N8-H21 75°,6.70

CCCNC(=O)[C@H](N)CC(C)=O

conformer,shape,ΔE (kJ/mol)
1,C1-C2-C3-N4 -61°; C2-C3-N4-C5 -79°; C3-N4-C5-O6 -7°; N4-C5-C7-N8 -24°; C5-C7-N8-H22 162°; hydrogen bond N4-H···N8 2.16 Å; hydrogen bond N8-H···O12 2.22 Å,0.00
2,C1-C2-C3-N4 63°; C2-C3-N4-C5 83°; C3-N4-C5-O6 -1°; N4-C5-C7-N8 -24°; C5-C7-N8-H22 -80°; hydrogen bond N8-H···O12 2.21 Å,2.26
3,C1-C2-C3-N4 179°; C2-C3-N4-C5 156°; C3-N4-C5-O6 -4°; N4-C5-C7-N8 -25°; C5-C7-N8-H22 -81°; hydrogen bond N8-H···O12 2.20 Å,4.59
4,C1-C2-C3-N4 64°; C2-C3-N4-C5 156°; C3-N4-C5-O6 -4°; N4-C5-C7-N8 -25°; C5-C7-N8-H22 -81°; hydrogen bond N4-H···N8 2.15 Å; hydrogen bond N8-H···O12 2.20 Å,5.41
5,C1-C2-C3-N4 63°; C2-C3-N4-C5 83°; C3-N4-C5-O6 0°; N4-C5-C7-N8 16°; C5-C7-N8-H22 72°; hydrogen bond N8-H···O12 2.23 Å,6.58